**Geometry, computed (isolated molecules, Å, at the energy minimum)**

34
C8H16N6O3Si
H -0.4814 -3.4566 -0.7073
N -0.8942 -3.0581 2.6207
H 0.8133 0.9016 1.1150
H 0.0138 5.0356 1.0401
N 2.4232 -2.0346 0.8516
N -0.1990 -0.9717 2.9648
H -2.8468 0.4842 -0.9872
C -0.4214 4.0646 0.8066
C -0.0110 -2.8952 -1.5119
H 0.8255 3.7907 -0.9243
C 0.5583 3.2543 -0.0156
C -2.1237 -0.2150 -1.4064
H 1.4752 3.0616 0.5519
H 0.7636 -3.5207 -1.9576
H 2.6582 -0.0138 -1.0638
H -2.6435 -1.1372 -1.6629
C -0.1322 1.0578 0.5818
H -0.7535 -2.6684 -2.2745
H -1.7107 0.2218 -2.3148
N 2.0493 0.2094 -1.8483
C 1.6197 -1.8896 0.0286
C -0.8611 -1.8525 2.1352
N 0.1817 -1.6300 3.9648
Si -0.7668 -0.5229 -0.2056
H 1.4781 1.0062 -1.5930
N 1.1780 -0.8717 -2.1449
H -1.3418 4.2241 0.2474
O -1.4215 -1.4964 0.9982
H -0.6628 3.5762 1.7488
H -0.8615 1.3898 1.3292
C 0.6039 -1.5905 -0.9957
O 0.0180 2.0135 -0.4622
H 1.7032 -1.5267 -2.7112
O -0.2301 -2.9400 3.8028

Structure: CCOC[Si@](C)(Oc1nnon1)[C@](C)(C#N)NN

34
C8H16N6O3Si
H 0.9116 -1.0969 -1.9305
H 3.0309 -2.0522 -1.3505
O -1.7926 0.2384 -1.4966
O -1.7928 3.0687 -3.3287
C 3.0028 -1.5430 -0.3810
H 3.4891 -0.5690 -0.5019
H 3.6528 -1.8490 1.6418
C 3.6857 -2.3641 0.6836
H -0.9289 -2.5298 0.8679
H 1.0001 0.0110 2.0341
N -3.0162 1.9256 0.8518
H -2.5329 -1.7861 0.7293
C -0.1902 2.1051 0.7049
N -2.4417 2.2270 -2.4796
C -0.8105 0.8503 1.1595
H 4.7281 -2.5312 0.4172
N -2.1949 1.0650 1.6244
H -2.4917 2.7116 0.4751
C -1.5945 -1.9730 0.2091
H -0.5122 -0.6429 2.6796
H 0.0196 0.9784 3.1513
N -0.3803 1.5130 -2.9199
O 1.6505 -1.3460 0.0030
H -1.7930 -2.5860 -0.6699
Si -0.8059 -0.3898 -0.2886
C -1.5657 1.2940 -2.2500
H -3.3925 1.4031 0.0742
C 0.9324 -0.5852 -0.9590
H 1.4097 0.3871 -1.1314
N -0.5193 2.5815 -3.5653
H 3.1961 -3.3297 0.7917
H -2.1619 1.4573 2.5574
N 0.2242 3.0955 0.2669
C -0.0156 0.2611 2.3303

Structure: CCOC[Si@](C)(Oc1nnon1)[C@@](C)(C#N)NN

46
C17H24O4S
C 2.4950 -0.0647 -3.0608
H -0.7655 0.7673 -2.3161
H -4.7899 -0.6233 3.7642
C -0.7420 -0.9732 1.4836
H -1.2103 -1.6835 -0.4897
C 0.2864 -0.1526 -0.6780
C -1.9625 -1.5341 2.1961
H -1.2582 2.8800 2.5009
C 6.8725 0.7608 -4.9575
H -3.6911 -0.5360 1.2803
O -2.6231 1.1031 3.8424
H -1.1234 -1.0917 4.1259
H -2.2879 -2.4395 1.6718
S 2.9494 2.2958 -3.9445
H 0.6660 2.7303 -3.2276
C -0.9472 -0.7370 -0.0066
H 6.8256 -0.0619 -5.6660
H 0.5538 0.7921 -0.1966
O -2.6670 1.6083 1.6578
O 5.2086 -0.9172 -3.8173
C -1.7191 -1.8817 3.6672
H -1.1644 -2.8137 3.7693
C 4.8139 0.2059 -4.0117
H -1.7903 -0.0591 -0.1575
H -3.1193 -1.3796 5.2539
O 5.5529 1.1705 -4.5848
H -4.6610 -2.0862 2.7966
H -2.9430 3.3834 2.7008
C 1.4167 1.9575 -3.2713
C -4.0848 -1.3095 3.2996
C 3.4743 0.6879 -3.6535
C 0.0795 0.0910 -2.1720
H 1.1381 -0.8235 -0.5354
H 0.0923 -1.6662 1.6263
H 7.4307 0.4450 -4.0802
H 2.6467 -1.1036 -2.8066
H -0.1871 -0.8530 -2.6542
C -2.8147 0.7670 2.6996
C -3.1125 -1.9381 4.3215
H -3.4059 -2.9617 4.5490
H -2.1763 3.4788 1.0903
C -2.2322 2.9233 2.0196
C -3.2072 -0.6159 2.2518
C 1.2958 0.6621 -2.8357
H 7.3290 1.6330 -5.4102
H -0.4411 -0.0366 1.9654

Structure: COC(=O)c1cc(CCCC[C@H]2CCC[C@H]2C(=O)OC)cs1

46
C17H24O4S
C 2.2379 -3.0290 3.3778
O -3.0763 3.6549 -3.5058
H 1.1368 2.1943 1.0054
H 2.3354 -1.3934 1.1895
S -1.9200 -0.0187 -2.7757
C 0.7214 -2.8775 3.2487
H 1.5532 2.7483 -1.3507
H 0.2175 0.7342 0.7254
H 1.3530 0.8522 2.9915
C 1.2347 1.1155 0.8544
H -0.1824 -0.9611 2.7381
O -4.1893 1.7168 -3.7684
H 0.2282 -3.7785 2.8873
C -2.0771 -2.8751 -0.0005
C -0.0932 -2.1302 0.9973
H -1.5756 -3.7762 -0.3430
C -0.3300 0.0417 -2.1603
H 2.9040 0.8775 2.1772
H 3.0842 1.1451 -0.2284
C 0.1601 1.3228 -2.0756
C 0.5207 -1.6645 2.2901
O 0.4934 -2.3420 -0.0380
O -1.4099 -2.3386 1.1477
H 2.2389 1.5661 -2.4420
H 0.2871 -2.6401 4.2191
C 1.9091 -1.0176 2.1224
H 3.8035 -1.5056 3.1059
C 2.0419 0.8737 -0.4165
H 2.6290 -3.6081 2.5392
H 0.1625 -0.8731 -1.8689
H -4.4792 3.9828 -5.0006
C -3.1940 2.3184 -3.4420
H -2.0934 -2.1418 -0.8023
C -4.2463 4.3192 -3.9940
C 2.7311 -1.5918 3.2780
H -3.0865 -3.0957 0.3267
C -0.8006 2.2669 -2.5223
H -4.0035 5.3751 -3.9877
C -1.9750 1.6867 -2.9306
H 2.4960 -1.0536 4.2018
H 2.5301 -3.5321 4.2982
H -0.6412 3.3346 -2.5428
C 1.5426 1.6868 -1.6086
C 1.8783 0.5045 2.0966
H 2.0371 -0.1886 -0.6676
H -5.0943 4.1148 -3.3461

Structure: COC(=O)c1cc(CCCC[C@H]2CCC[C@@H]2C(=O)OC)cs1

23
C7H12N2O2
C 1.8920 0.4039 -2.6296
H -0.0952 -2.0103 0.4894
H -2.0719 -0.4505 0.3490
H 3.4402 -0.4659 -1.3979
C -0.1050 -1.0463 0.9975
N 1.2678 -1.7954 -3.9050
H -3.3804 0.1156 2.9602
C -2.8579 0.9066 2.4152
H -2.7878 1.7895 3.0429
C 2.5280 0.1113 -1.2767
H -3.4275 1.1468 1.5130
C 1.5432 -0.8215 -3.3466
H 2.7374 1.0524 -0.7726
H 0.4370 -1.1743 1.9359
N 0.4309 1.1660 -0.0448
H -0.3506 1.4553 0.5355
H 0.9952 1.0021 -2.4852
O -1.5418 0.5113 2.0948
H -2.0472 -1.4638 1.8016
H 2.5903 0.9784 -3.2381
O 1.6867 -0.6971 -0.4631
C -1.5337 -0.6462 1.2846
C 0.6503 -0.0680 0.1399

Structure: COCCC(=N)OCCC#N

44
C15H25BrO2S
C -2.5463 2.9827 -0.7682
H 4.5125 0.5100 -1.4963
H 3.1019 1.5482 0.0684
H 0.0848 2.1916 -1.0904
C -1.7678 -2.6966 1.3261
C 0.3841 0.4666 0.1729
C 0.9262 1.0613 1.4787
C 3.6532 1.0033 -1.9436
H -0.3427 -1.4287 -0.5446
H -1.8693 -4.6049 0.3451
H -1.8330 0.5714 2.4054
C -1.7831 -0.5086 2.4830
C 2.4231 -1.0174 -0.2480
H -3.2636 2.2407 -1.1202
C -0.2649 -0.9220 0.4178
H -2.0475 3.3998 -1.6427
C -1.5927 -1.1832 1.1373
C -1.5608 2.2985 0.1475
H 1.2929 2.0743 1.3190
H 2.1191 -2.0003 -0.6513
C -1.5929 -3.5807 0.1000
H 0.1594 1.1225 2.2383
O -1.5884 2.4797 1.3441
H 0.4586 -1.4976 1.0091
H 1.7523 0.4555 1.8511
H -1.0740 0.9272 -1.3741
H 3.9921 1.8806 -2.4882
C 2.6108 1.3599 -0.8825
H -2.7575 -2.8561 1.7549
H 0.8309 -1.1480 -2.3271
C 1.2764 -0.1584 -2.2231
S 2.8650 -0.1707 -3.1005
H -2.2304 -3.2485 -0.7182
H -3.0704 3.7617 -0.2236
C 1.6314 0.1840 -0.7729
O 3.3271 -0.9365 0.5472
H -2.7023 -0.8703 2.9414
H 0.6087 0.5735 -2.6683
Br -3.1103 -0.6043 -0.0187
H -0.5620 -3.5980 -0.2506
H 2.0752 2.2618 -1.1789
H -1.0434 -2.9895 2.0931
H -0.9469 -0.7807 3.1315
C -0.5356 1.4462 -0.5801

Structure: CC[C@](C)(Br)C[C@](C)(CC(C)=O)[C@]1(C=O)CCSC1